Electron affinities of radicals, calculated (isolated molecules, 298.15 K, ±2 kJ/mol)

radical	anion	electron affinity (kJ/mol)
C#CC1CC(C(C)(C)C)CCC1C[NH]	C#CC1CC(C(C)(C)C)CCC1C[NH-]	94
CSC[N]C(=O)c1cccc(C)c1	CSC[N-]C(=O)c1cccc(C)c1	300
[C]#CC1CC(C(C)(C)C)CCC1CN	[C-]#CC1CC(C(C)(C)C)CCC1CN	306